# Geometry and vibrations (computed, isolated molecules, Å, at the energy minimum)

## COC(CCC#N)(OC)B(O)O, C6H12BNO4

Frequencies (harmonic, cm-1): 43, 53, 97, 98, 102, 121, 153, 170, 182, 217, 258, 271, 300, 354, 370, 391, 451, 489, 540, 563, 615, 692, 696, 725, 776, 923, 937, 989, 1033, 1062, 1074, 1087, 1095, 1145, 1174, 1183, 1186, 1212, 1225, 1260, 1296, 1331, 1398, 1435, 1458, 1471, 1479, 1484, 1496, 1507, 1510, 1517, 1526, 2296, 3017, 3036, 3057, 3087, 3089, 3105, 3113, 3141, 3145, 3150, 3794, 3842
Zero-point energy: 121.6 kcal/mol
Entropy at 298.15 K (vibrations below 60 cm^-1 counted as 60): 491.5 J/(mol K)
Rotational constants (GHz): 1.182, 0.619, 0.533

24
COC(CCC#N)(OC)B(O)O
H -2.03 0.50 1.87
O 0.93 -0.87 0.34
O -1.42 1.20 2.10
H 1.27 -0.59 2.37
C 1.14 1.73 -2.90
H -1.03 1.11 -1.40
B -0.32 1.10 1.33
H -0.22 -0.37 -1.91
N 1.11 2.09 -4.00
H 1.99 -2.02 1.62
O -1.41 -0.81 0.42
H 1.24 2.10 -0.85
H -0.67 -2.50 -0.55
H 0.25 -1.99 1.96
H -2.34 -2.56 0.05
H 1.99 0.60 -1.36
C 1.11 -1.39 1.65
C 1.13 1.25 -1.52
O 0.71 1.97 1.47
C -0.16 0.48 -1.22
H -1.97 -1.64 -1.41
C -0.22 -0.06 0.21
C -1.60 -1.94 -0.43
H 0.54 2.62 2.16

## COC(CCC#N)(OC)C(F)F, C7H11F2NO2

Frequencies (harmonic, cm-1): 39, 60, 102, 107, 132, 145, 167, 178, 202, 244, 266, 294, 319, 366, 379, 396, 447, 529, 574, 607, 671, 769, 836, 941, 961, 1016, 1067, 1083, 1123, 1135, 1151, 1173, 1185, 1188, 1202, 1228, 1244, 1292, 1312, 1350, 1392, 1402, 1446, 1470, 1478, 1488, 1497, 1509, 1513, 1523, 1529, 2298, 3033, 3035, 3079, 3088, 3106, 3108, 3123, 3126, 3144, 3154, 3158
Zero-point energy: 114.6 kcal/mol
Entropy at 298.15 K (vibrations below 60 cm^-1 counted as 60): 477.6 J/(mol K)
Rotational constants (GHz): 1.249, 0.645, 0.541

23
COC(CCC#N)(OC)C(F)F
H -2.22 0.20 -0.79
H -1.82 -0.34 -2.43
H 0.38 0.64 1.93
O 0.96 1.24 -0.50
C -2.18 -0.36 2.65
C 1.80 1.23 -1.65
N -2.97 0.04 3.40
H 1.85 2.26 -1.99
H -1.71 -1.33 0.87
C 0.45 0.00 -0.10
H -0.96 1.18 0.95
C -1.44 0.17 -1.54
C -0.33 0.32 1.17
H 2.81 0.89 -1.41
C 1.58 -1.00 0.11
H 2.10 -1.23 -0.82
F 1.10 -2.16 0.62
H -1.14 1.18 -1.80
H -0.58 -1.60 2.18
O -0.32 -0.60 -1.11
C -1.19 -0.84 1.69
F 2.47 -0.50 1.00
H 1.38 0.61 -2.44

## COC(CCC#N)(OC)[S@@](C)=O, C7H13NO3S

Frequencies (harmonic, cm-1): 43, 67, 90, 98, 107, 122, 156, 176, 190, 211, 219, 266, 280, 291, 319, 365, 368, 376, 405, 462, 513, 646, 691, 707, 776, 896, 940, 949, 966, 1005, 1066, 1084, 1093, 1116, 1123, 1181, 1183, 1202, 1219, 1229, 1258, 1305, 1328, 1338, 1406, 1460, 1468, 1471, 1480, 1488, 1499, 1505, 1512, 1518, 1523, 2296, 3039, 3043, 3052, 3063, 3089, 3114, 3116, 3122, 3139, 3156, 3157, 3159, 3167
Zero-point energy: 126.5 kcal/mol
Entropy at 298.15 K (vibrations below 60 cm^-1 counted as 60): 504.2 J/(mol K)
Rotational constants (GHz): 0.981, 0.613, 0.523

25
COC(CCC#N)(OC)[S@@](C)=O
H 0.13 1.26 2.52
N 3.90 0.54 -2.20
O 0.24 -0.92 1.28
C 0.96 0.50 -0.41
H -1.17 -2.42 1.52
C 1.81 -0.58 -1.08
H 1.57 1.02 0.33
C -0.45 1.82 1.79
S -1.50 -0.97 -0.74
H 1.24 -1.13 -1.83
H 0.19 2.55 1.29
H -1.50 -0.92 2.42
O -0.80 -2.12 -1.36
H -0.18 -2.00 2.93
O -1.07 0.95 0.85
H -1.96 1.22 -1.55
H -2.49 -0.07 -2.66
H -1.26 2.34 2.30
C 2.99 0.02 -1.71
C -0.72 -1.60 2.08
H -0.77 0.36 -2.59
H 2.14 -1.31 -0.34
C -0.25 -0.05 0.32
H 0.64 1.24 -1.14
C -1.69 0.28 -2.02

## COC(CCC(=O)O)(CC(C)=O)OC, C9H16O5

Frequencies (harmonic, cm-1): 24, 37, 51, 91, 104, 114, 124, 134, 150, 161, 181, 212, 221, 245, 300, 329, 365, 393, 427, 475, 508, 528, 571, 580, 638, 653, 661, 768, 791, 836, 895, 902, 950, 981, 1025, 1078, 1098, 1104, 1108, 1150, 1160, 1181, 1186, 1190, 1211, 1222, 1240, 1249, 1297, 1302, 1339, 1352, 1377, 1395, 1440, 1468, 1470, 1475, 1477, 1485, 1488, 1489, 1508, 1512, 1522, 1527, 1766, 1816, 3027, 3035, 3043, 3064, 3074, 3080, 3098, 3108, 3110, 3119, 3134, 3136, 3144, 3145, 3167, 3775
Zero-point energy: 157.8 kcal/mol
Entropy at 298.15 K (vibrations below 60 cm^-1 counted as 60): 537.9 J/(mol K)
Rotational constants (GHz): 0.812, 0.461, 0.377

30
COC(CCC(=O)O)(CC(C)=O)OC
H -2.71 0.78 4.44
C -1.48 -0.56 -1.61
O 1.13 0.64 -1.16
H 2.78 -1.17 -0.90
H -1.10 -1.12 -3.63
H -0.95 1.38 0.25
C -0.30 -1.17 -0.87
O -2.54 -0.38 -1.04
C 2.41 -1.61 0.02
C 0.53 -0.12 -0.13
C -0.27 0.75 0.83
O 1.51 -0.73 0.68
H -0.43 -0.77 2.36
H 1.93 -2.57 -0.20
H -2.14 0.31 -3.44
H 2.53 2.02 -1.59
H -0.38 0.41 -3.15
H 3.23 -1.78 0.71
H 0.42 1.41 1.35
H 0.35 -1.68 -1.58
C -1.06 -0.04 1.85
O -1.56 2.05 2.95
C 1.96 1.71 -0.72
H 2.64 1.39 0.06
C -1.27 -0.20 -3.05
H 1.36 2.55 -0.37
H -1.88 -0.59 1.39
H -0.69 -1.89 -0.15
C -1.66 0.85 2.90
O -2.36 0.14 3.81

## COC(CCC(=O)O)(OC)C(C)C, C9H18O4

Frequencies (harmonic, cm-1): 50, 77, 80, 96, 138, 149, 184, 186, 196, 206, 233, 240, 254, 283, 318, 339, 355, 402, 447, 471, 498, 550, 581, 592, 611, 683, 718, 812, 887, 913, 940, 943, 976, 1006, 1026, 1070, 1090, 1118, 1142, 1168, 1185, 1188, 1189, 1209, 1218, 1227, 1249, 1277, 1284, 1350, 1358, 1383, 1397, 1406, 1410, 1427, 1467, 1471, 1478, 1484, 1495, 1502, 1507, 1511, 1512, 1519, 1523, 1531, 1821, 3018, 3029, 3038, 3043, 3047, 3048, 3075, 3086, 3100, 3106, 3113, 3124, 3130, 3135, 3139, 3145, 3156, 3775
Zero-point energy: 170.0 kcal/mol
Entropy at 298.15 K (vibrations below 60 cm^-1 counted as 60): 506.9 J/(mol K)
Rotational constants (GHz): 1.020, 0.636, 0.553

31
COC(CCC(=O)O)(OC)C(C)C
C 0.37 1.27 0.22
H 3.14 -1.26 1.41
H 1.30 2.80 -0.95
O -0.90 1.80 -2.25
H -2.28 -0.75 -0.76
H 0.82 -2.68 -0.36
H -3.25 -0.69 0.72
O 0.25 -0.77 -0.93
H -2.13 -0.30 2.97
C 1.13 1.72 -1.02
C 0.19 -0.25 0.38
H -2.48 0.77 0.10
H 2.66 -0.90 -0.27
H -1.08 -1.69 1.25
H 0.41 -2.42 -2.07
C -2.35 -0.30 0.23
H 2.10 1.24 -1.12
C 0.14 -2.18 -1.04
C -1.13 -0.61 1.09
H -0.62 1.74 0.20
H 2.83 0.42 0.92
C 0.42 1.50 -2.33
H -1.33 1.14 2.36
O 1.19 -0.83 1.19
H -0.88 -2.52 -0.85
C -1.24 0.06 2.45
H -0.37 -0.16 3.07
C 2.52 -0.62 0.78
O 0.94 1.16 -3.36
H -1.25 1.66 -3.14
H 0.87 1.64 1.11

## COC(CCC(=O)O)(OC)C1CC1, C9H16O4

Frequencies (harmonic, cm-1): 54, 59, 88, 112, 127, 131, 171, 178, 185, 207, 231, 269, 309, 351, 370, 401, 444, 502, 544, 568, 619, 626, 674, 706, 799, 817, 837, 887, 929, 939, 970, 1011, 1046, 1062, 1083, 1092, 1112, 1139, 1143, 1147, 1180, 1184, 1188, 1190, 1212, 1224, 1229, 1238, 1252, 1309, 1328, 1383, 1426, 1433, 1462, 1466, 1470, 1476, 1489, 1500, 1508, 1515, 1520, 1528, 1818, 3022, 3031, 3051, 3078, 3094, 3101, 3114, 3127, 3140, 3142, 3150, 3153, 3177, 3240, 3252, 3771
Zero-point energy: 156.0 kcal/mol
Entropy at 298.15 K (vibrations below 60 cm^-1 counted as 60): 493.5 J/(mol K)
Rotational constants (GHz): 1.231, 0.580, 0.519

29
COC(CCC(=O)O)(OC)C1CC1
H 1.80 -0.31 -2.49
H -1.71 0.13 -1.14
H 0.17 -0.41 -3.18
H -1.79 2.32 -0.02
C 2.48 -0.64 0.38
H -2.78 1.47 3.02
C -0.76 0.55 -0.85
H -0.49 -1.22 2.90
H -0.08 2.11 0.58
C -1.88 0.12 2.11
C -0.53 -0.55 2.04
C 0.94 -0.96 -2.64
H 0.75 1.91 -1.73
H 3.37 -0.03 0.35
H -1.26 -1.79 0.44
H 2.32 -0.99 1.41
H 0.24 0.20 2.19
C 0.23 -0.51 -0.40
C -0.31 1.78 -1.59
O -1.88 1.14 2.99
O -2.87 -0.22 1.52
H 1.24 -1.83 -3.23
H 0.38 -2.16 0.93
C -0.82 1.90 -0.18
H 2.61 -1.51 -0.27
H -0.94 2.13 -2.39
C -0.32 -1.34 0.76
O 0.46 -1.47 -1.41
O 1.42 0.17 -0.07